Bond lengths and angles (computed, gas phase, atoms numbered as in the SMILES, hydrogens last)

C=CCBCF

| bond | length (Å) |
| --- | --- |
| C1=C2 | 1.339 |
| C2-C3 | 1.510 |
| C3-B4 | 1.556 |
| B4-C5 | 1.566 |
| C5-F6 | 1.401 |

| angle | value (degrees) |
| --- | --- |
| C1-C2-C3 | 123.5 |
| C2-C3-B4 | 89.9 |
| C3-B4-C5 | 121.9 |
| B4-C5-F6 | 113.5 |

C=CCBCS(C)(=O)=O

| bond | length (Å) |
| --- | --- |
| C1=C2 | 1.341 |
| C2-C3 | 1.512 |
| C3-B4 | 1.555 |
| B4-C5 | 1.590 |
| C5-S6 | 1.763 |
| S6-C7 | 1.768 |
| S6=O8 | 1.435 |
| S6=O9 | 1.438 |

| angle | value (degrees) |
| --- | --- |
| C1-C2-C3 | 123.3 |
| C2-C3-B4 | 88.2 |
| C3-B4-C5 | 125.8 |
| B4-C5-S6 | 115.0 |
| C5-S6-C7 | 104.4 |
| C5-S6-O8 | 108.3 |
| C5-S6-O9 | 108.6 |
| C7-S6-O8 | 107.7 |
| C7-S6-O9 | 107.4 |
| O8-S6-O9 | 119.5 |

C=CCBCSC

| bond | length (Å) |
| --- | --- |
| C1=C2 | 1.338 |
| C2-C3 | 1.511 |
| C3-B4 | 1.561 |
| B4-C5 | 1.572 |
| C5-S6 | 1.801 |
| S6-C7 | 1.799 |

| angle | value (degrees) |
| --- | --- |
| C1-C2-C3 | 123.6 |
| C2-C3-B4 | 91.8 |
| C3-B4-C5 | 124.3 |
| B4-C5-S6 | 115.0 |
| C5-S6-C7 | 99.5 |

C=CCBN

| bond | length (Å) |
| --- | --- |
| C1=C2 | 1.334 |
| C2-C3 | 1.494 |
| C3-B4 | 1.583 |
| B4-N5 | 1.389 |

| angle | value (degrees) |
| --- | --- |
| C1-C2-C3 | 125.2 |
| C2-C3-B4 | 114.3 |
| C3-B4-N5 | 120.4 |